Conformers, computed (gas phase, atoms numbered as in the SMILES, hydrogens last, ±0.4 kJ/mol)

C[C@]12CC[C@@H]([Si](C)(C)C)[C@H](O)[C@H]1[C@H]([N+](=O)[O-])CCCO2

| conformer | shape | ΔE (kJ/mol) |
| --- | --- | --- |
| 1 | C4-C5-Si6-C7 -38°; C5-C10-O11-H39 -51°; C12-C13-N14-O15 -150°; C1 on C2 equatorial; O20 on C2 axial; Si6 on C5 equatorial; O11 on C10 equatorial; C13 on C12 equatorial | 0.00 |
| 2 | C4-C5-Si6-C7 64°; C5-C10-O11-H39 45°; C12-C13-N14-O15 -152°; C1 on C2 equatorial; O20 on C2 axial; Si6 on C5 equatorial; O11 on C10 equatorial; C13 on C12 equatorial | 5.27 |
| 3 | C4-C5-Si6-C7 -168°; C5-C10-O11-H39 39°; C12-C13-N14-O15 -153°; C1 on C2 equatorial; O20 on C2 axial; Si6 on C5 equatorial; O11 on C10 equatorial; C13 on C12 equatorial | 5.51 |
| 4 | C4-C5-Si6-C7 80°; C5-C10-O11-H39 179°; C12-C13-N14-O15 119°; hydrogen bond O11-H···O16 1.94 Å | 12.38 |

NC(=O)C[C@H](O)[C@H](O)C1CCC1

| conformer | shape | ΔE (kJ/mol) |
| --- | --- | --- |
| 1 | H13-N1-C2-O3 176°; N1-C2-C4-C5 -156°; C2-C4-C5-O6 -59°; C4-C5-O6-H18 51°; C4-C5-C7-O8 64°; hydrogen bond O6-H···O3 1.89 Å; hydrogen bond O8-H···O6 2.21 Å | 0.00 |
| 2 | H13-N1-C2-O3 166°; N1-C2-C4-C5 132°; C2-C4-C5-O6 54°; C4-C5-O6-H18 -26°; C4-C5-C7-O8 61°; hydrogen bond O6-H···O3 1.85 Å | 5.04 |
| 3 | H13-N1-C2-O3 168°; N1-C2-C4-C5 126°; C2-C4-C5-O6 64°; C4-C5-O6-H18 -40°; C4-C5-C7-O8 -51°; hydrogen bond O6-H···O3 1.95 Å | 6.46 |
| 4 | H13-N1-C2-O3 -179°; N1-C2-C4-C5 -154°; C2-C4-C5-O6 -63°; C4-C5-O6-H18 53°; C4-C5-C7-O8 -58°; hydrogen bond O6-H···O3 1.94 Å | 6.83 |
| 5 | H13-N1-C2-O3 4°; N1-C2-C4-C5 -158°; C2-C4-C5-O6 -65°; C4-C5-O6-H18 59°; C4-C5-C7-O8 178°; hydrogen bond O6-H···O3 1.98 Å; hydrogen bond O8-H···O6 2.13 Å | 7.55 |

CN(C)[C@H]1CCC[C@H]2CC[C@H](CC(=O)c3ccncn3)C[C@@H]21

| conformer | shape | ΔE (kJ/mol) |
| --- | --- | --- |
| 1 | C1-N2-C4-C5 -61°; C10-C11-C12-C13 166°; C11-C12-C13-O14 -10°; C12-C13-C15-C16 -180°; N2 on C4 equatorial; C9 on C8 equatorial; C21 on C22 equatorial; C7 on C8 equatorial; C12 on C11 equatorial; C4 on C22 equatorial | 0.00 |
| 2 | C1-N2-C4-C5 67°; C10-C11-C12-C13 167°; C11-C12-C13-O14 -15°; C12-C13-C15-C16 180°; N2 on C4 equatorial; C9 on C8 equatorial; C21 on C22 equatorial; C7 on C8 equatorial; C12 on C11 equatorial; C4 on C22 equatorial | 0.08 |
| 3 | C1-N2-C4-C5 -58°; C10-C11-C12-C13 72°; C11-C12-C13-O14 9°; C12-C13-C15-C16 -176°; N2 on C4 equatorial; C9 on C8 equatorial; C21 on C22 equatorial; C7 on C8 equatorial; C12 on C11 equatorial; C4 on C22 equatorial | 0.40 |
| 4 | C1-N2-C4-C5 72°; C10-C11-C12-C13 -59°; C11-C12-C13-O14 -84°; C12-C13-C15-C16 -168°; N2 on C4 equatorial; C9 on C8 equatorial; C21 on C22 equatorial; C7 on C8 equatorial; C12 on C11 equatorial; C4 on C22 equatorial | 6.59 |
| 5 | C1-N2-C4-C5 -82°; C10-C11-C12-C13 167°; C11-C12-C13-O14 -10°; C12-C13-C15-C16 178°; N2 on C4 equatorial; C9 on C8 equatorial; C21 on C22 equatorial; C7 on C8 equatorial; C12 on C11 equatorial; C4 on C22 equatorial | 8.20 |

CN(C)[C@H]1CCC[C@H]2CC[C@@H](CC(=O)c3ccncn3)C[C@@H]21

| conformer | shape | ΔE (kJ/mol) |
| --- | --- | --- |
| 1 | C1-N2-C4-C5 72°; C10-C11-C12-C13 175°; C11-C12-C13-O14 -108°; C12-C13-C15-C16 -167°; N2 on C4 equatorial; C9 on C8 equatorial; C21 on C22 equatorial; C7 on C8 equatorial; C12 on C11 axial; C4 on C22 equatorial | 0.00 |
| 2 | C1-N2-C4-C5 68°; C10-C11-C12-C13 -61°; C11-C12-C13-O14 104°; C12-C13-C15-C16 169°; N2 on C4 equatorial; C9 on C8 equatorial; C21 on C22 equatorial; C7 on C8 equatorial; C12 on C11 axial; C4 on C22 equatorial | 4.15 |
| 3 | C1-N2-C4-C5 -80°; C10-C11-C12-C13 -170°; C11-C12-C13-O14 -101°; C12-C13-C15-C16 -176°; N2 on C4 equatorial; C9 on C8 equatorial; C21 on C22 equatorial; C7 on C8 equatorial; C12 on C11 axial; C4 on C22 equatorial | 11.56 |
| 4 | C1-N2-C4-C5 69°; C10-C11-C12-C13 172°; C11-C12-C13-O14 -111°; C12-C13-C15-C16 -165° | 23.79 |
| 5 | C1-N2-C4-C5 70°; C10-C11-C12-C13 -172°; C11-C12-C13-O14 16°; C12-C13-C15-C16 -178° | 24.04 |